# Computed bond dissociation enthalpy by substituent (gas phase, 298.15 K, ±2 kJ/mol)

substituent: molecule, product, bond dissociation enthalpy (kJ/mol)
- benzyl: C#CCC(CN)CCc1ccccc1, C#CC[CH]CCc1ccccc1 + [CH2]N, 342
- propynyl: C#CCC(CN)CC#CC, C#CC[CH]CC#CC + [CH2]N, 352
- 4-methylphenyl: C#CCC(CN)Cc1ccc(C)cc1, C#CC[CH]Cc1ccc(C)cc1 + [CH2]N, 348
- cyclopropyl: C#CCC(CN)CC1CC1, C#CC[CH]CC1CC1 + [CH2]N, 345
- dimethylphosphino: C#CCC(CN)CP(C)C, C#CC[CH]CP(C)C + [CH2]N, 339